**Conformers (calculated, isolated molecules, atoms numbered as in the SMILES, hydrogens last, from a machine-learned potential, ±0.004 eV)**

C[C@]1(/N=C/n2cnnc2)C[C@H]1S:

| conformer | shape | relative energy (eV) |
| --- | --- | --- |
| 1 | C1-C2-N3-C4 -125°; N3-C4-N5-C6 -179°; C10-C11-S12-H22 140° | 0.000 |
| 2 | C1-C2-N3-C4 -120°; N3-C4-N5-C6 -179°; C10-C11-S12-H22 -74° | 0.029 |

C[C@]1(/N=C/n2cnnc2)C[C@@H]1S:

| conformer | shape | relative energy (eV) |
| --- | --- | --- |
| 1 | C1-C2-N3-C4 -117°; N3-C4-N5-C6 180°; C10-C11-S12-H22 -149° | 0.000 |
| 2 | C1-C2-N3-C4 108°; N3-C4-N5-C6 1°; C10-C11-S12-H22 -145° | 0.023 |
| 3 | C1-C2-N3-C4 108°; N3-C4-N5-C6 -179°; C10-C11-S12-H22 71° | 0.023 |
| 4 | C1-C2-N3-C4 -112°; N3-C4-N5-C6 0°; C10-C11-S12-H22 70° | 0.026 |

C[C@]1(/N=C\n2cnnc2)C[C@H]1S:

| conformer | shape | relative energy (eV) |
| --- | --- | --- |
| 1 | C1-C2-N3-C4 83°; N3-C4-N5-C6 -6°; C10-C11-S12-H22 161° | 0.000 |
| 2 | C1-C2-N3-C4 -94°; N3-C4-N5-C6 17°; C10-C11-S12-H22 120° | 0.001 |
| 3 | C1-C2-N3-C4 -90°; N3-C4-N5-C6 13°; C10-C11-S12-H22 126° | 0.001 |
| 4 | C1-C2-N3-C4 -88°; N3-C4-N5-C6 -172°; C10-C11-S12-H22 -81° | 0.025 |